Calculated acidities of CC(O)CC(=O)CS(C)(=O)=O (gas phase, 298.15 K, machine-learned potential, ±0.02 eV)

ion formed: atom; deprotonation enthalpy (eV)
- CC(O)CC(=O)[CH-]S(C)(=O)=O: C; 14.412
- CC(O)[CH-]C(=O)CS(C)(=O)=O: C; 14.803
- [CH2-]S(=O)(=O)CC(=O)CC(C)O: C; 15.371
- CC([O-])CC(=O)CS(C)(=O)=O: O; 15.419